**Conformers (calculated, gas phase, atoms numbered as in the SMILES, hydrogens last, from a machine-learned potential, ±0.004 eV)**

**N=C(Cc1ccc(Cl)cc1)OCc1ccncc1**

conformer  shape                                                                                            ΔE (eV)
1          N1-C2-C3-C4 -2°; C2-C3-C4-C5 -95°; N1-C2-O11-C12 -4°; C2-O11-C12-C13 -80°; O11-C12-C13-C14 -68°  0.000
2          N1-C2-C3-C4 1°; C2-C3-C4-C5 97°; N1-C2-O11-C12 1°; C2-O11-C12-C13 -178°; O11-C12-C13-C14 -160°   0.004
3          N1-C2-C3-C4 -109°; C2-C3-C4-C5 54°; N1-C2-O11-C12 14°; C2-O11-C12-C13 75°; O11-C12-C13-C14 58°   0.005
4          N1-C2-C3-C4 -1°; C2-C3-C4-C5 -89°; N1-C2-O11-C12 0°; C2-O11-C12-C13 176°; O11-C12-C13-C14 140°   0.009
5          N1-C2-C3-C4 4°; C2-C3-C4-C5 85°; N1-C2-O11-C12 0°; C2-O11-C12-C13 -177°; O11-C12-C13-C14 87°     0.024

**C=CCC(=O)/C=C/C(O)O**

conformer  shape                                                                                         ΔE (eV)
1          C1-C2-C3-C4 129°; C2-C3-C4-O5 5°; C3-C4-C6-C7 179°; C6-C7-C8-O9 2°; C7-C8-O9-H19 -180°        0.000
2          C1-C2-C3-C4 113°; C2-C3-C4-O5 106°; C3-C4-C6-C7 180°; C6-C7-C8-O9 122°; C7-C8-O9-H19 -54°     0.001
3          C1-C2-C3-C4 -113°; C2-C3-C4-O5 -107°; C3-C4-C6-C7 -179°; C6-C7-C8-O9 126°; C7-C8-O9-H19 -55°  0.002
4          C1-C2-C3-C4 127°; C2-C3-C4-O5 7°; C3-C4-C6-C7 -1°; C6-C7-C8-O9 -17°; C7-C8-O9-H19 -57°        0.008
5          C1-C2-C3-C4 -122°; C2-C3-C4-O5 -92°; C3-C4-C6-C7 -2°; C6-C7-C8-O9 140°; C7-C8-O9-H19 178°     0.017